# Calculated deprotonation enthalpies of C#CCO[SiH2][Si](C)(C)C (isolated molecules, 298.15 K, machine-learned potential, ±0.5 kcal/mol)

| ion formed | atom | deprotonation enthalpy (kcal/mol) |
| --- | --- | --- |
| [C-]#CCO[SiH2][Si](C)(C)C | C | 363.6 |